## Proton affinities, computed (isolated molecules, 298.15 K, ±1.9 kJ/mol)

### C=CCC(C)CC(C)=O

ion formed,atom,proton affinity (kJ/mol)
C=CCC(C)CC(C)=[OH+],O,861

### C#CCCCC(=O)OC

ion formed,atom,proton affinity (kJ/mol)
C#CCCCC(=[OH+])OC,O,859
C#CCCCC(=O)[OH+]C,O,785

### CSC(N)C(=O)NCF

ion formed,atom,proton affinity (kJ/mol)
CSC([NH3+])C(=O)NCF,N,908
CSC(N)C(=[OH+])NCF,O,894
C[SH+]C(N)C(=O)NCF,S,851

### O=C(O)C=NO

ion formed,atom,proton affinity (kJ/mol)
O=C(O)C=[NH+]O,N,814
ON=CC(O)=[OH+],O,803
O=C([OH2+])C=NO,O,716

### FCN=CBr

ion formed,atom,proton affinity (kJ/mol)
FC[NH+]=CBr,N,834

### COC(C)CCC(N)=O

ion formed,atom,proton affinity (kJ/mol)
COC(C)CCC(N)=[OH+],O,953

### N=CC=C[SiH3]

ion formed,atom,proton affinity (kJ/mol)
[NH2+]=CC=C[SiH3],N,921

### CC(CO)CCS

ion formed,atom,proton affinity (kJ/mol)
CC(C[OH2+])CCS,O,856
CC(CO)CC[SH2+],S,848